**Conformers of CC(=O)OCOc1cccc(C#N)c1 (computed, gas phase, atoms numbered as in the SMILES, hydrogens last, from a machine-learned potential, ±0.4 kJ/mol)**

| conformer | shape | relative energy (kJ/mol) |
| --- | --- | --- |
| 1 | C1-C2-O4-C5 -177°; C2-O4-C5-O6 83°; O4-C5-O6-C7 72°; C5-O6-C7-C8 170° | 0.00 |
| 2 | C1-C2-O4-C5 -177°; C2-O4-C5-O6 83°; O4-C5-O6-C7 74°; C5-O6-C7-C8 -11° | 1.76 |
| 3 | C1-C2-O4-C5 -176°; C2-O4-C5-O6 82°; O4-C5-O6-C7 72°; C5-O6-C7-C8 -10° | 1.78 |
| 4 | C1-C2-O4-C5 -179°; C2-O4-C5-O6 179°; O4-C5-O6-C7 76°; C5-O6-C7-C8 -7° | 6.23 |